Enthalpies of isomers (computed, isolated molecules, 298.15 K):

C13H25N7O3S (±1.4 kJ/mol)

| isomer | enthalpy above the lowest of these (kJ/mol) |
| --- | --- |
| CC(=O)[C@]1(N(CNN)c2ncc[nH]2)CCCNCC[C@@H]1S(N)(=O)=O | 0.0 |
| CC(=O)[C@]1(N(CNN)c2ncc[nH]2)CCCNCC[C@H]1S(N)(=O)=O | 29.3 |

C3H5BF3NO2 (±0.8 kJ/mol)

| isomer | enthalpy above the lowest of these (kJ/mol) |
| --- | --- |
| OB(O)/C=N/CC(F)(F)F | 0.0 |
| OB(O)/C=N\CC(F)(F)F | 27.7 |

C7H9F3O2 (±0.9 kJ/mol)

| isomer | enthalpy above the lowest of these (kJ/mol) |
| --- | --- |
| CCCOC(=O)/C=C/C(F)(F)F | 0.0 |
| CCCOC(=O)/C=C\C(F)(F)F | 21.4 |

C11H16N6O2S (±4 kJ/mol)

| isomer | enthalpy above the lowest of these (kJ/mol) |
| --- | --- |
| CN(CC(=O)N[C@H]1N[C@](C)(C#N)CCO1)c1nncs1 | 0.0 |
| CC(C)c1c(N)nn(C(C)C)c1OC(=O)c1nnsn1 | 29.4 |
| Cc1cc(S(C)(=O)=O)ccc1CCn1nnnc1NN | 134.3 |

C12H13NO3S (±1.1 kJ/mol)

| isomer | enthalpy above the lowest of these (kJ/mol) |
| --- | --- |
| CC(=O)O[C@H](Cc1ccc(C#N)cc1)[S@](C)=O | 0.0 |
| CC(=O)O[C@H](Cc1ccc(C#N)cc1)[S@@](C)=O | 0.1 |

C20H38N2OS (±4 kJ/mol)

| isomer | enthalpy above the lowest of these (kJ/mol) |
| --- | --- |
| CS[C@H]1C[C@H]2C[C@H]([C@H](C)[C@@H]3CCN[C@H](CCO)C3)CCN[C@H]2[C@@H]1C | 0.0 |
| CN([C@H]1CN[C@H]2SCCC[C@H]2C1)[C@H]1C[C@H](CO)CC[C@H]1C(C)(C)C | 24.0 |

C10H12O4 (±3 kJ/mol)

| isomer | enthalpy above the lowest of these (kJ/mol) |
| --- | --- |
| O=C(O)[C@H](O)[C@@H](O)Cc1ccccc1 | 0.0 |
| O=C(OCCc1ccccc1)C(O)O | 37.5 |
| COCOC(=O)c1cccc(CO)c1 | 91.6 |
| C[C@]1(OC(=O)c2ccco2)CCCO1 | 100.4 |
| COC(=O)C[C@H](CC=O)c1ccco1 | 125.5 |
| COC[C@H]1COC(=O)[C@@H]1c1ccco1 | 151.1 |
| C#CC[C@H](C=C)OC(=O)CCC(=O)O | 191.7 |
| O=C(Cc1ccco1)C[C@H](O)[C@H]1CO1 | 249.9 |

C5H11NOS (±1.5 kJ/mol)

| isomer | enthalpy above the lowest of these (kJ/mol) |
| --- | --- |
| C[C@H](CCS)C(N)=O | 0.0 |
| O[C@H]1CCC[C@@H](S)N1 | 60.8 |
| OC[C@H]1CCN(S)C1 | 148.0 |
| CN(C)[C@H](C=O)CS | 157.7 |
| CO[C@H]1CCN(S)C1 | 185.6 |